**Conformers, computed (gas phase, atoms numbered as in the SMILES, hydrogens last, machine-learned potential, ±0.4 kJ/mol)**

**O=C(O)[C@H]1CCC=C[C@@H]1c1ccc(Cl)cc1**

conformer: shape, ΔE (kJ/mol)
1: O1-C2-O3-H17 0°; O1-C2-C4-C5 -90°; C8-C9-C10-C11 135°, 0.00
2: O1-C2-O3-H17 -1°; O1-C2-C4-C5 -133°; C8-C9-C10-C11 153°, 5.41
3: O1-C2-O3-H17 0°; O1-C2-C4-C5 12°; C8-C9-C10-C11 -31°, 5.63

**O=C(O)[C@H]1CCC=C[C@H]1c1ccc(F)cc1**

1: O1-C2-O3-H17 -1°; O1-C2-C4-C5 -10°; C8-C9-C10-C11 -142°, 0.00
2: O1-C2-O3-H17 1°; O1-C2-C4-C5 168°; C8-C9-C10-C11 -145°, 1.36
3: O1-C2-O3-H17 -1°; O1-C2-C4-C5 -59°; C8-C9-C10-C11 37°, 7.28
4: O1-C2-O3-H17 2°; O1-C2-C4-C5 109°; C8-C9-C10-C11 -148°, 12.91
5: O1-C2-O3-H17 176°; O1-C2-C4-C5 160°; C8-C9-C10-C11 -148°, 19.33